Reaction enthalpies from bond strengths, computed (isolated molecules, 298.15 K, bond dissociation enthalpies in kcal/mol, machine-learned potential, ±0.5 kcal/mol)

COOCN(C)C + S (hydrogen sulfide) -> CN(C)CS + COO (methyl hydroperoxide): ΔH 1.8 kcal/mol
  broken: C-O in COOCN(C)C 64.9, S-H in S (hydrogen sulfide) 90.9
  formed: C-S in CN(C)CS 68.6, O-H in COO (methyl hydroperoxide) 85.4